Conformers (calculated, gas phase, atoms numbered as in the SMILES, hydrogens last, machine-learned potential, ±0.4 kJ/mol)

C=Cc1c(C)nnnc1C(=O)F

{"conformer": "1", "shape": "C1-C2-C3-C4 -48°; N8-C9-C10-O11 -167°", "energy_above_the_lowest_kj_per_mol": 0.00}
{"conformer": "2", "shape": "C1-C2-C3-C4 -38°; N8-C9-C10-O11 58°", "energy_above_the_lowest_kj_per_mol": 6.93}

18
C=Cc1c(C)nnnc1C(=O)F conformer 1, 0.00 kJ/mol
C 0.725 2.156 -0.182
C -0.243 1.296 -0.504
C -0.285 -0.095 -0.023
C 0.820 -0.960 -0.076
C 2.155 -0.591 -0.642
N 0.738 -2.219 0.368
N -0.382 -2.696 0.882
N -1.459 -1.948 0.961
C -1.426 -0.688 0.516
C -2.718 0.057 0.646
O -2.991 1.091 0.134
F -3.587 -0.573 1.427
H 0.698 3.172 -0.546
H 1.544 1.883 0.468
H -1.073 1.624 -1.111
H 2.056 0.095 -1.480
H 2.769 -0.106 0.116
H 2.661 -1.500 -0.952

18
C=Cc1c(C)nnnc1C(=O)F conformer 2, 6.93 kJ/mol
C 0.046 1.052 2.030
C -0.660 0.288 1.192
C -0.165 -0.228 -0.091
C 0.652 0.471 -0.988
C 1.100 1.885 -0.803
N 1.078 -0.102 -2.124
N 0.755 -1.340 -2.436
N -0.027 -2.056 -1.652
C -0.486 -1.512 -0.525
C -1.351 -2.442 0.267
O -1.061 -3.498 0.696
F -2.584 -1.921 0.449
H -0.379 1.360 2.973
H 1.057 1.363 1.816
H -1.654 -0.027 1.479
H 0.351 2.474 -0.281
H 2.022 1.919 -0.222
H 1.305 2.313 -1.780

Nc1ccc(C#CCOC(F)(F)F)cc1

{"conformer": "1", "shape": "H16-N1-C2-C3 -158°; C7-C8-O9-C10 180°; C8-O9-C10-F11 180°", "energy_above_the_lowest_kj_per_mol": 0.00}
{"conformer": "2", "shape": "H16-N1-C2-C3 158°; C7-C8-O9-C10 -87°; C8-O9-C10-F11 59°", "energy_above_the_lowest_kj_per_mol": 1.19}
{"conformer": "3", "shape": "H16-N1-C2-C3 26°; C7-C8-O9-C10 179°; C8-O9-C10-F11 -61°", "energy_above_the_lowest_kj_per_mol": 1.67}

COC(=O)[C@]1(Cl)CCCN1[C@H](O)C1(C(=O)CNN)CCCCC1

{"conformer": "1", "shape": "C1-O2-C3-O4 2°; O2-C3-C5-Cl6 89°; C9-N10-C11-O12 45°; N10-C11-O12-H34 67°; N10-C11-C13-C14 -53°; C11 on C13 equatorial; C14 on C13 axial", "energy_above_the_lowest_kj_per_mol": 0.00}
{"conformer": "2", "shape": "C1-O2-C3-O4 -4°; O2-C3-C5-Cl6 160°; C9-N10-C11-O12 43°; N10-C11-O12-H34 68°; N10-C11-C13-C14 -49°; C11 on C13 equatorial; C14 on C13 axial", "energy_above_the_lowest_kj_per_mol": 19.94}
{"conformer": "3", "shape": "C1-O2-C3-O4 4°; O2-C3-C5-Cl6 80°; C9-N10-C11-O12 53°; N10-C11-O12-H34 62°; N10-C11-C13-C14 72°; C11 on C13 equatorial; C14 on C13 axial; hydrogen bond N17-H···O12 2.08 Å", "energy_above_the_lowest_kj_per_mol": 32.87}
{"conformer": "4", "shape": "C1-O2-C3-O4 -1°; O2-C3-C5-Cl6 -73°; C9-N10-C11-O12 52°; N10-C11-O12-H34 65°; N10-C11-C13-C14 73°; hydrogen bond N18-H···O15 2.17 Å", "energy_above_the_lowest_kj_per_mol": 41.18}
{"conformer": "5", "shape": "C1-O2-C3-O4 4°; O2-C3-C5-Cl6 72°; C9-N10-C11-O12 49°; N10-C11-O12-H34 62°; N10-C11-C13-C14 -159°", "energy_above_the_lowest_kj_per_mol": 51.56}

COC(=O)[C@]1(Cl)CCCN1[C@@H](O)C1(C(=O)CNN)CCCCC1

{"conformer": "1", "shape": "C1-O2-C3-O4 3°; O2-C3-C5-Cl6 3°; C9-N10-C11-O12 142°; N10-C11-O12-H34 -68°; N10-C11-C13-C14 172°; C11 on C13 equatorial; C14 on C13 axial", "energy_above_the_lowest_kj_per_mol": 0.00}
{"conformer": "2", "shape": "C1-O2-C3-O4 3°; O2-C3-C5-Cl6 64°; C9-N10-C11-O12 -52°; N10-C11-O12-H34 -66°; N10-C11-C13-C14 164°; C11 on C13 equatorial; C14 on C13 axial; hydrogen bond O12-H···O4 1.97 Å", "energy_above_the_lowest_kj_per_mol": 10.49}
{"conformer": "3", "shape": "C1-O2-C3-O4 0°; O2-C3-C5-Cl6 -164°; C9-N10-C11-O12 178°; N10-C11-O12-H34 53°; N10-C11-C13-C14 70°; C11 on C13 equatorial; C14 on C13 axial", "energy_above_the_lowest_kj_per_mol": 15.59}
{"conformer": "4", "shape": "C1-O2-C3-O4 3°; O2-C3-C5-Cl6 81°; C9-N10-C11-O12 -57°; N10-C11-O12-H34 -59°; N10-C11-C13-C14 33°; hydrogen bond O12-H···O4 1.86 Å", "energy_above_the_lowest_kj_per_mol": 18.36}
{"conformer": "5", "shape": "C1-O2-C3-O4 3°; O2-C3-C5-Cl6 69°; C9-N10-C11-O12 -55°; N10-C11-O12-H34 -63°; N10-C11-C13-C14 166°; hydrogen bond O12-H···O4 1.98 Å", "energy_above_the_lowest_kj_per_mol": 25.66}

C=CC[C@H](C#N)C1CC1

{"conformer": "1", "shape": "C1-C2-C3-C4 -118°; C2-C3-C4-C5 -60°; C3-C4-C7-C8 155°", "energy_above_the_lowest_kj_per_mol": 0.00}
{"conformer": "2", "shape": "C1-C2-C3-C4 -117°; C2-C3-C4-C5 -60°; C3-C4-C7-C8 -154°", "energy_above_the_lowest_kj_per_mol": 0.56}
{"conformer": "3", "shape": "C1-C2-C3-C4 -117°; C2-C3-C4-C5 -172°; C3-C4-C7-C8 83°", "energy_above_the_lowest_kj_per_mol": 0.62}
{"conformer": "4", "shape": "C1-C2-C3-C4 118°; C2-C3-C4-C5 61°; C3-C4-C7-C8 -83°", "energy_above_the_lowest_kj_per_mol": 0.69}
{"conformer": "5", "shape": "C1-C2-C3-C4 -113°; C2-C3-C4-C5 64°; C3-C4-C7-C8 161°", "energy_above_the_lowest_kj_per_mol": 3.08}

CN(C)C/C=C/C(=O)CS

{"conformer": "1", "shape": "C1-N2-C4-C5 67°; N2-C4-C5-C6 -130°; C5-C6-C7-O8 -179°; C6-C7-C9-S10 -80°; C7-C9-S10-H23 -60°", "energy_above_the_lowest_kj_per_mol": 0.00}
{"conformer": "2", "shape": "C1-N2-C4-C5 -171°; N2-C4-C5-C6 -128°; C5-C6-C7-O8 -2°; C6-C7-C9-S10 71°; C7-C9-S10-H23 59°", "energy_above_the_lowest_kj_per_mol": 0.73}
{"conformer": "3", "shape": "C1-N2-C4-C5 -169°; N2-C4-C5-C6 -129°; C5-C6-C7-O8 179°; C6-C7-C9-S10 84°; C7-C9-S10-H23 60°", "energy_above_the_lowest_kj_per_mol": 1.05}
{"conformer": "4", "shape": "C1-N2-C4-C5 70°; N2-C4-C5-C6 -125°; C5-C6-C7-O8 174°; C6-C7-C9-S10 -79°; C7-C9-S10-H23 70°", "energy_above_the_lowest_kj_per_mol": 3.13}
{"conformer": "5", "shape": "C1-N2-C4-C5 -161°; N2-C4-C5-C6 13°; C5-C6-C7-O8 -179°; C6-C7-C9-S10 -179°; C7-C9-S10-H23 -1°", "energy_above_the_lowest_kj_per_mol": 3.50}